**Computed proton affinities (isolated molecules, 298.15 K, ±2 kJ/mol)**

CC(C)(C)C(O)C=CC(=O)C1CCC1

ion formed	atom	proton affinity (kJ/mol)
CC(C)(C)C(O)C=CC(=[OH+])C1CCC1	O	918

CN(C)C1CCCC(N)O1

ion formed	atom	proton affinity (kJ/mol)
C[NH+](C)C1CCCC(N)O1	N	975
CN(C)C1CCCC([NH3+])O1	N	920

NC(C=Cc1ccccn1)c1nnsn1

ion formed	atom	proton affinity (kJ/mol)
NC(C=Cc1cccc[nH+]1)c1nnsn1	N	985
[NH3+]C(C=Cc1ccccn1)c1nnsn1	N	980
NC(C=Cc1ccccn1)c1nsn[nH+]1	N	890
NC(C=Cc1ccccn1)c1n[nH+]sn1	N	839

C[Si](C)(CCNc1cccc2ccsc12)c1ccccc1

ion formed	atom	proton affinity (kJ/mol)
C[Si](C)(CC[NH2+]c1cccc2ccsc12)c1ccccc1	N	954

CSc1c(F)cc(S)cc1C(=O)C(=O)NN

ion formed	atom	proton affinity (kJ/mol)
CSc1c(F)cc(S)cc1C(=O)C(=[OH+])NN	O	878
CSc1c(F)cc(S)cc1C(=[OH+])C(=O)NN	O	857
CSc1c(F)cc(S)cc1C(=O)C(=O)N[NH3+]	N	855
C[SH+]c1c(F)cc(S)cc1C(=O)C(=O)NN	S	854
CSc1c(F)cc([SH2+])cc1C(=O)C(=O)NN	S	769

O=C(NCO)OCF

ion formed	atom	proton affinity (kJ/mol)
OCNC(=[OH+])OCF	O	823
O=C(NCO)[OH+]CF	O	736

NCCC(=O)O

ion formed	atom	proton affinity (kJ/mol)
[NH3+]CCC(=O)O	N	929

N=C(CC(F)(F)F)OCN

ion formed	atom	proton affinity (kJ/mol)
NCOC(=[NH2+])CC(F)(F)F	N	919
N=C(CC(F)(F)F)OC[NH3+]	N	895

CC(=O)ON1CCC(c2ccccc2)CC1=O

ion formed	atom	proton affinity (kJ/mol)
CC(=O)ON1CCC(c2ccccc2)CC1=[OH+]	O	913

FC(F)(F)OC1(F)CCNCCCC1Br

ion formed	atom	proton affinity (kJ/mol)
FC(F)(F)OC1(F)CC[NH2+]CCCC1Br	N	939

CS(=O)(=O)c1cnc(-c2ccccc2)nc1

ion formed	atom	proton affinity (kJ/mol)
CS(=O)(=O)c1cnc(-c2ccccc2)[nH+]c1	N	892
CS(=O)(=[OH+])c1cnc(-c2ccccc2)nc1	O	806

NCC1CN(Cl)CCO1

ion formed	atom	proton affinity (kJ/mol)
[NH3+]CC1CN(Cl)CCO1	N	921
NCC1C[NH+](Cl)CCO1	N	919